**Proton affinities, calculated (gas phase, 298.15 K, ±0.6 kcal/mol)**

CC(C)(C)CC(C#N)CCF

ion formed: atom, proton affinity (kcal/mol)
- CC(C)(C)CC(C#[NH+])CCF: N, 195.7

CC(C)(C)CC(O)CCC1CC1

- CC(C)(C)CC([OH2+])CCC1CC1: O, 205.2

CC(C)(C)CCC(C#N)CC(=O)O

- CC(C)(C)CCC(C#[NH+])CC(=O)O: N, 196.4
- CC(C)(C)CCC(C#N)CC(O)=[OH+]: O, 192.1
- CC(C)(C)CCC(C#N)CC(=O)[OH2+]: O, 175.6

CC(C)(C)CCC(CC(=O)O)S(C)(=O)=O

- CC(C)(C)CCC(CC(O)=[OH+])S(C)(=O)=O: O, 209.6
- CC(C)(C)CCC(CC(=O)O)S(C)(=O)=[OH+]: O, 209.4

CC(C)(C)CCC(CC1CC1)S(C)(=O)=O

- CC(C)(C)CCC(CC1CC1)S(C)(=O)=[OH+]: O, 206.2

CC(C)CC(CCN(C)C)[N+](=O)[O-]

- CC(C)CC(CC[NH+](C)C)[N+](=O)[O-]: N, 231.2